Calculated heats of reaction (isolated molecules, 298.15 K, from a machine-learned potential, ±0.7 kcal/mol)

{"reaction": "O=CCOC(=O)O + water, O = O=C(O)O + O=CCO", "type": "hydrolysis of the C(=O)-O bond", "reaction_enthalpy_kcal_per_mol": 0.0}
{"reaction": "O=CCOC(=O)O + hydrogen peroxide, OO = O=C(O)COC(=O)O + water, O", "type": "oxidation of the C(=O)-H group with hydrogen peroxide", "reaction_enthalpy_kcal_per_mol": -88.3}
{"reaction": "CS(=O)(=O)CSCC=O + hydrogen, [H][H] = CS(=O)(=O)CSCCO", "type": "hydrogenation of the C=O bond", "reaction_enthalpy_kcal_per_mol": -19.7}
{"reaction": "CS(=O)(=O)CSCC=O + methanol, CO = COC(O)CSCS(C)(=O)=O", "type": "addition of methanol to the carbonyl group", "reaction_enthalpy_kcal_per_mol": -13.7}
{"reaction": "CCC1(C(F)(F)F)CC(Cl)C(C)CN1 + water, O = CCC1(C(F)(F)F)CC(O)C(C)CN1 + hydrogen chloride, Cl", "type": "exchange of chlorine for hydroxyl", "reaction_enthalpy_kcal_per_mol": 7.2}
{"reaction": "CCC1(C(F)(F)F)CC(Cl)C(C)CN1 + chlorine, ClCl = CC1CNC(C(C)Cl)(C(F)(F)F)CC1Cl + hydrogen chloride, Cl", "type": "chlorination of a saturated carbon", "reaction_enthalpy_kcal_per_mol": -25.7}
{"reaction": "CSc1cccc(C(F)(F)F)c1 + nitric acid, O[N+](=O)[O-] = CSc1ccc([N+](=O)[O-])c(C(F)(F)F)c1 + water, O", "type": "nitration of the aromatic ring with nitric acid", "reaction_enthalpy_kcal_per_mol": -22.3}
{"reaction": "CSc1cccc(C(F)(F)F)c1 + chlorine, ClCl = CSc1cc(Cl)cc(C(F)(F)F)c1 + hydrogen chloride, Cl", "type": "chlorination of the aromatic ring", "reaction_enthalpy_kcal_per_mol": -28.4}